## Tautomeric equilibria, computed (isolated molecules, 298.15 K, ±1.9 kJ/mol)

{"tautomer_a": "CCc1cccc2c1=NC(C=O)C=2", "tautomer_b": "CCc1cccc2cc(C=O)[nH]c12", "delta_h_a_to_b_kj_per_mol": -142.9, "delta_g_a_to_b_kj_per_mol": -140.4}
{"tautomer_a": "CCc1cccc2c1=NC(=CO)C=2", "tautomer_b": "CCc1cccc2cc(C=O)[nH]c12", "delta_h_a_to_b_kj_per_mol": -97.5, "delta_g_a_to_b_kj_per_mol": -98.5}
{"tautomer_a": "OC(O)=CC1CO1", "tautomer_b": "O=C(O)CC1CO1", "delta_h_a_to_b_kj_per_mol": -80.2, "delta_g_a_to_b_kj_per_mol": -83.2}
{"tautomer_a": "CC(=O)N=c1cn[nH]nc1", "tautomer_b": "CC(=O)Nc1cnnnc1", "delta_h_a_to_b_kj_per_mol": -30.2, "delta_g_a_to_b_kj_per_mol": -31.7}
{"tautomer_a": "CC(O)=Nc1cnnnc1", "tautomer_b": "CC(=O)Nc1cnnnc1", "delta_h_a_to_b_kj_per_mol": -46.2, "delta_g_a_to_b_kj_per_mol": -48.1}
{"tautomer_a": "C=C(O)Nc1cnnnc1", "tautomer_b": "CC(=O)Nc1cnnnc1", "delta_h_a_to_b_kj_per_mol": -96.5, "delta_g_a_to_b_kj_per_mol": -99.2}
{"tautomer_a": "C=C(O)N=c1cn[nH]nc1", "tautomer_b": "CC(=O)Nc1cnnnc1", "delta_h_a_to_b_kj_per_mol": -101.6, "delta_g_a_to_b_kj_per_mol": -105.1}
{"tautomer_a": "COc1ccc(C(O)CC=O)cc1", "tautomer_b": "COc1ccc(C(O)C=CO)cc1", "delta_h_a_to_b_kj_per_mol": 31.4, "delta_g_a_to_b_kj_per_mol": 32.6}